## Conformers (computed, isolated molecules, atoms numbered as in the SMILES, hydrogens last, machine-learned potential, ±0.4 kJ/mol)

### C(=N\OCS[C@]12CCCCN[C@@H]1CCOCC2)/c1cnn[nH]1

conformer	shape	relative energy (kJ/mol)
1	C1-N2-O3-C4 -179°; N2-O3-C4-S5 -177°; O3-C4-S5-C6 85°; C4-S5-C6-C7 -56°; N2-C1-C18-C19 179°	0.0
2	C1-N2-O3-C4 180°; N2-O3-C4-S5 -167°; O3-C4-S5-C6 82°; C4-S5-C6-C7 -57°; N2-C1-C18-C19 177°	0.3
3	C1-N2-O3-C4 178°; N2-O3-C4-S5 178°; O3-C4-S5-C6 86°; C4-S5-C6-C7 -62°; N2-C1-C18-C19 178°	4.4
4	C1-N2-O3-C4 -170°; N2-O3-C4-S5 -46°; O3-C4-S5-C6 -73°; C4-S5-C6-C7 -57°; N2-C1-C18-C19 -157°; hydrogen bond N22-H···O15 2.03 Å	4.8
5	C1-N2-O3-C4 -177°; N2-O3-C4-S5 -169°; O3-C4-S5-C6 87°; C4-S5-C6-C7 81°; N2-C1-C18-C19 180°	6.3

### C(=N/c1[nH]nc2ccccc12)/c1ccns1

conformer	shape	relative energy (kJ/mol)
1	C1-N2-C3-N4 -134°; N2-C1-C12-C13 177°	0.0
2	C1-N2-C3-N4 147°; N2-C1-C12-C13 -21°	1.8

### C(=N\c1[nH]nc2ccccc12)/c1ccns1

conformer	shape	relative energy (kJ/mol)
1	C1-N2-C3-N4 179°; N2-C1-C12-C13 179°	0.0
2	C1-N2-C3-N4 -177°; N2-C1-C12-C13 1°	5.2

### C(=N\c1c[nH]c2ccc3c(c12)NCNC3)/n1cnnn1

conformer	shape	relative energy (kJ/mol)
1	C1-N2-C3-C4 25°; N2-C1-N16-C17 6°	0.0
2	C1-N2-C3-C4 -142°; N2-C1-N16-C17 0°	5.3
3	C1-N2-C3-C4 145°; N2-C1-N16-C17 0°	5.6
4	C1-N2-C3-C4 149°; N2-C1-N16-C17 0°	10.9
5	C1-N2-C3-C4 143°; N2-C1-N16-C17 0°	16.4